Calculated effects of one substituent (isolated molecules, 298.15 K, from a machine-learned potential, ±0.02 eV)

Bond dissociation enthalpy

substituent	molecule	product	bond dissociation enthalpy (eV)
4-aminophenyl	Nc1ccc(C=C=CCF)cc1	[CH]=C=Cc1ccc(N)cc1 + [CH2]F	3.190
vinyl	C=CC=C=CCF	[CH]=C=CC=C + [CH2]F	3.203
4-methylphenyl	Cc1ccc(C=C=CCF)cc1	[CH]=C=Cc1ccc(C)cc1 + [CH2]F	3.225
ethynyl	C#CC=C=CCF	[CH]=C=CC#C + [CH2]F	3.269
acetyl	CC(=O)C=C=CCF	[CH]=C=CC(C)=O + [CH2]F	3.399
carbamoyl	NC(=O)C=C=CCF	[CH]=C=CC(N)=O + [CH2]F	3.424
methylsulfinyl	CS(=O)C=C=CCF	[CH]=C=CS(C)=O + [CH2]F	3.461
ethyl	CCC=C=CCF	[CH]=C=CCC + [CH2]F	3.495
benzyl	FCC=C=CCc1ccccc1	[CH2]F + [CH]=C=CCc1ccccc1	3.497
H	C=C=CCF	[CH]=C=C + [CH2]F	3.502

Deprotonation enthalpy

substituent	molecule	product	deprotonation enthalpy (eV)
nitro	CCCC#CC[N+](=O)[O-]	CCCC#C[CH-][N+](=O)[O-]	14.810
formyl	CCCC#CCC=O	CCCC#C[CH-]C=O	15.132
methylsulfonyl	CCCC#CCS(C)(=O)=O	CCCC#C[CH-]S(C)(=O)=O	15.293
acetyl	CCCC#CCC(C)=O	CCCC#C[CH-]C(C)=O	15.297
carboxy	CCCC#CCC(=O)O	CCCC#C[CH-]C(=O)O	15.304
cyano	CCCC#CCC#N	CCCC#C[CH-]C#N	15.337
methoxycarbonyl	CCCC#CCC(=O)OC	CCCC#C[CH-]C(=O)OC	15.416
carbamoyl	CCCC#CCC(N)=O	CCCC#C[CH-]C(N)=O	15.534

substituent	molecule	product	deprotonation enthalpy (eV)
nitro	CS(=O)(=O)CCC[N+](=O)[O-]	CS(=O)(=O)CC[CH-][N+](=O)[O-]	14.741
formyl	CS(=O)(=O)CCCC=O	CS(=O)(=O)CC[CH-]C=O	15.127
acetyl	CC(=O)CCCS(C)(=O)=O	CC(=O)[CH-]CCS(C)(=O)=O	15.283
carboxy	CS(=O)(=O)CCCC(=O)O	CS(=O)(=O)CC[CH-]C(=O)O	15.374
methoxycarbonyl	COC(=O)CCCS(C)(=O)=O	COC(=O)[CH-]CCS(C)(=O)=O	15.518
cyano	CS(=O)(=O)CCCC#N	CS(=O)(=O)CC[CH-]C#N	15.588
carbamoyl	CS(=O)(=O)CCCC(N)=O	CS(=O)(=O)CC[CH-]C(N)=O	15.644